# Computed acidities of NC(=O)c1nncc2cnc(C=O)nc12 (gas phase, 298.15 K, from a machine-learned potential, ±0.6 kcal/mol)

ion formed: atom | deprotonation enthalpy (kcal/mol)
[NH-]C(=O)c1nncc2cnc(C=O)nc12: N | 345.7